Calculated conformers (isolated molecules, atoms numbered as in the SMILES, hydrogens last, ±0.004 eV):

COC(=O)[C@@H]1C(=O)N[C@@H]1C(=O)OC

| conformer | shape | energy above the lowest (eV) |
| --- | --- | --- |
| 1 | C1-O2-C3-O4 -3°; O2-C3-C5-C6 -104°; N8-C9-C10-O11 8°; C9-C10-O12-C13 176° | 0.000 |
| 2 | C1-O2-C3-O4 -1°; O2-C3-C5-C6 46°; N8-C9-C10-O11 16°; C9-C10-O12-C13 -180° | 0.028 |
| 3 | C1-O2-C3-O4 -1°; O2-C3-C5-C6 -117°; N8-C9-C10-O11 -176°; C9-C10-O12-C13 -176° | 0.031 |
| 4 | C1-O2-C3-O4 -3°; O2-C3-C5-C6 47°; N8-C9-C10-O11 -169°; C9-C10-O12-C13 -179° | 0.070 |

COC(=O)[C@@H]1C(=O)N[C@H]1C(=O)OC

| conformer | shape | energy above the lowest (eV) |
| --- | --- | --- |
| 1 | C1-O2-C3-O4 -3°; O2-C3-C5-C6 -95°; N8-C9-C10-O11 -7°; C9-C10-O12-C13 179° | 0.000 |
| 2 | C1-O2-C3-O4 -2°; O2-C3-C5-C6 -98°; N8-C9-C10-O11 140°; C9-C10-O12-C13 -178° | 0.034 |

CCC(=O)OC(=O)Cc1ccc(C)cc1

| conformer | shape | energy above the lowest (eV) |
| --- | --- | --- |
| 1 | C1-C2-C3-O4 1°; C2-C3-O5-C6 -156°; C3-O5-C6-O7 -143°; O5-C6-C8-C9 38°; C6-C8-C9-C10 62° | 0.000 |
| 2 | C1-C2-C3-O4 -2°; C2-C3-O5-C6 155°; C3-O5-C6-O7 144°; O5-C6-C8-C9 -38°; C6-C8-C9-C10 -62° | 0.002 |
| 3 | C1-C2-C3-O4 -133°; C2-C3-O5-C6 159°; C3-O5-C6-O7 139°; O5-C6-C8-C9 -36°; C6-C8-C9-C10 116° | 0.054 |
| 4 | C1-C2-C3-O4 -15°; C2-C3-O5-C6 36°; C3-O5-C6-O7 19°; O5-C6-C8-C9 76°; C6-C8-C9-C10 80° | 0.058 |
| 5 | C1-C2-C3-O4 -113°; C2-C3-O5-C6 167°; C3-O5-C6-O7 141°; O5-C6-C8-C9 -42°; C6-C8-C9-C10 116° | 0.059 |